# Proton affinities (calculated, gas phase, 298.15 K, ±0.02 eV)

## CON1CCC(C(=O)O)CC1=O

{"ion_formed": "CON1CCC(C(=O)O)CC1=[OH+]", "atom": "O", "proton_affinity_ev": 9.595}
{"ion_formed": "CON1CCC(C(O)=[OH+])CC1=O", "atom": "O", "proton_affinity_ev": 8.510}

## CON1CCC(C(C)(C)C)CC1=O

{"ion_formed": "CON1CCC(C(C)(C)C)CC1=[OH+]", "atom": "O", "proton_affinity_ev": 9.686}

## CON1CCC(C(F)(F)F)CC1=O

{"ion_formed": "CON1CCC(C(F)(F)F)CC1=[OH+]", "atom": "O", "proton_affinity_ev": 9.335}

## CON1CCC(C(N)=O)CC1=O

{"ion_formed": "CON1CCC(C(N)=O)CC1=[OH+]", "atom": "O", "proton_affinity_ev": 9.776}
{"ion_formed": "CON1CCC(C(N)=[OH+])CC1=O", "atom": "O", "proton_affinity_ev": 9.243}